Conformers of C=C[C@@H](N/C=C/OC)c1ccc(N)cc1, computed (gas phase, atoms numbered as in the SMILES, hydrogens last, machine-learned potential, ±0.4 kJ/mol)

{"conformer": "1", "shape": "C1-C2-C3-N4 -7°; C2-C3-N4-C5 -84°; C3-N4-C5-C6 20°; C5-C6-O7-C8 3°; C2-C3-C9-C10 133°", "delta_e_kj_per_mol": 0.00}
{"conformer": "2", "shape": "C1-C2-C3-N4 -11°; C2-C3-N4-C5 -177°; C3-N4-C5-C6 123°; C5-C6-O7-C8 3°; C2-C3-C9-C10 111°", "delta_e_kj_per_mol": 0.36}
{"conformer": "3", "shape": "C1-C2-C3-N4 -12°; C2-C3-N4-C5 -76°; C3-N4-C5-C6 -128°; C5-C6-O7-C8 -3°; C2-C3-C9-C10 118°", "delta_e_kj_per_mol": 1.55}
{"conformer": "4", "shape": "C1-C2-C3-N4 120°; C2-C3-N4-C5 -165°; C3-N4-C5-C6 -13°; C5-C6-O7-C8 138°; C2-C3-C9-C10 85°", "delta_e_kj_per_mol": 1.87}
{"conformer": "5", "shape": "C1-C2-C3-N4 134°; C2-C3-N4-C5 -78°; C3-N4-C5-C6 12°; C5-C6-O7-C8 3°; C2-C3-C9-C10 113°", "delta_e_kj_per_mol": 3.31}